Proton affinities (calculated, gas phase, 298.15 K, ±0.02 eV)

CSCC(C)CC#N:

ion formed: atom | proton affinity (eV)
- C[SH+]CC(C)CC#N: S | 8.750
- CSCC(C)CC#[NH+]: N | 8.455

COCNC(=O)NCS:

- COCNC(=[OH+])NCS: O | 9.323

CCC(=O)OCC(C)=O:

- CCC(=[OH+])OCC(C)=O: O | 8.806
- CCC(=O)[OH+]CC(C)=O: O | 8.218

OC1CC(C2CC2)CO1:

- OC1CC(C2CC2)C[OH+]1: O | 8.661

COc1nccnn1:

- COc1nccn[nH+]1: N | 9.374
- COc1ncc[nH+]n1: N | 9.122
- COc1nncc[nH+]1: N | 8.901
- C[OH+]c1nccnn1: O | 7.671